Distorted molecules, calculated positions (Å) and forces (eV/Å, ±0.009). Atoms in the order of the SMILES, hydrogens last

[N-]=[N+]=NCC(=O)CCc1ccccc1

Energy above the relaxed shape: 1.91 eV

atom,x (Å),y (Å),z (Å),Fx (eV/Å),Fy (eV/Å),Fz (eV/Å)
N1,3.30,-1.51,0.34,0.00,0.02,-0.01
N2,3.12,-0.43,0.05,0.00,-0.04,0.01
N3,3.08,0.75,-0.32,-0.01,0.02,0.00
C4,1.75,1.34,-0.27,0.02,-0.01,0.02
C5,1.11,1.33,1.10,0.08,-0.09,-0.02
O6,1.66,0.85,2.06,-0.06,0.03,-0.03
C7,-0.29,1.90,1.18,0.09,0.31,0.18
C8,-1.29,0.75,1.41,-1.31,3.48,1.93
C9,-1.36,-0.06,0.29,6.91,-9.53,1.80
C10,-0.38,-1.40,0.45,-1.86,2.15,-1.13
C11,-0.21,-2.29,-0.60,0.10,0.86,1.58
C12,-0.87,-2.08,-1.80,-0.91,0.77,-0.88
C13,-1.70,-0.98,-1.95,0.84,-1.46,-0.36
C14,-1.86,-0.08,-0.90,-3.22,2.85,-2.80
H15,1.06,0.85,-0.96,-0.02,-0.01,0.00
H16,1.86,2.37,-0.61,0.00,0.01,0.00
H17,-0.33,2.60,2.01,0.04,-0.02,0.00
H18,-0.55,2.43,0.26,-0.01,-0.02,0.04
H19,-1.06,0.28,2.37,0.00,-0.38,-0.37
H20,-2.30,1.16,1.47,-0.10,0.68,0.71
H21,0.15,-1.56,1.39,-0.09,0.15,0.10
H22,0.44,-3.15,-0.48,0.02,-0.03,0.05
H23,-0.74,-2.78,-2.62,-0.03,0.03,0.00
H24,-2.23,-0.82,-2.88,0.00,0.05,0.08
H25,-2.51,0.78,-1.02,-0.49,0.17,-0.91

O=[N+]([O-])c1cccc(-c2ccco2)c1

Energy above the relaxed shape: 0.45 eV

atom,x (Å),y (Å),z (Å),Fx (eV/Å),Fy (eV/Å),Fz (eV/Å)
O1,2.83,-2.53,-0.10,-0.51,-1.69,0.33
N2,3.20,-1.43,-0.40,-0.68,1.47,0.08
O3,4.34,-1.12,-0.66,1.34,0.26,-0.39
C4,2.20,-0.34,-0.40,-2.09,-2.91,1.07
C5,2.57,0.91,-0.62,1.19,3.01,-0.97
C6,1.58,1.90,-0.62,-0.26,0.80,0.42
C7,0.26,1.64,-0.29,0.32,-1.37,-0.27
C8,-0.11,0.30,-0.04,0.10,0.09,0.39
C9,-1.48,-0.05,0.33,-0.65,-0.91,-0.18
C10,-2.12,-1.28,0.63,1.19,4.01,-0.69
C11,-3.45,-0.90,0.84,-2.26,-2.25,0.37
C12,-3.60,0.40,0.59,0.27,0.96,0.16
O13,-2.41,0.97,0.29,0.96,-0.91,0.05
C14,0.86,-0.69,-0.07,0.69,-0.96,-0.30
H15,3.61,1.17,-0.85,-0.54,-0.24,0.12
H16,1.86,2.94,-0.79,0.13,-0.24,-0.09
H17,-0.51,2.39,-0.27,-0.02,0.40,0.00
H18,-1.64,-2.20,0.65,0.50,-1.43,0.21
H19,-4.27,-1.59,1.08,0.56,0.56,-0.10
H20,-4.42,1.09,0.66,-0.36,0.06,-0.02
H21,0.65,-1.77,0.13,0.13,1.29,-0.19